Geometry of OCCCOc1nsnc1Br, C5H7BrN2O2S, calculated (gas phase, Å, at the energy minimum):

18
C5H7BrN2O2S
S -0.2840 -0.8190 -3.1133
N 1.0617 0.0576 -3.4182
H -0.7375 -0.2025 2.7184
H -2.1804 1.3519 1.5025
C -1.5145 0.6982 0.9421
O 1.3498 -0.0158 0.0958
O -2.2846 -0.4141 0.5332
H -1.8092 -0.8301 -0.1947
C 0.9048 -0.2057 -1.1360
N -0.1770 -0.8670 -1.4726
Br 3.1844 1.3117 -2.1184
H 0.1417 -1.5482 0.8043
H -1.1567 1.2641 0.0764
C 1.6133 0.3257 -2.2680
H 1.4119 -0.9421 1.8807
C 0.6346 -0.6531 1.1788
C -0.3460 0.2973 1.8300
H 0.1876 1.1912 2.1589

Rotational constants (GHz): 1.055, 0.447, 0.338